## Computed bonds broken and formed (gas phase, 298.15 K, bond dissociation enthalpies in kJ/mol, machine-learned potential, ±2 kJ/mol)

CC(=O)OC(=C=O)CC(N)=O + N -> NC(N)=O + CC(=O)OC(C)=C=O; broken C-C in CC(=O)OC(=C=O)CC(N)=O 292, N-H in N 449; formed C-N in NC(N)=O 406, C-H in CC(=O)OC(C)=C=O 345; ΔH 741 - 751 = -10 kJ/mol

CC(C)(C)C(=C=O)Cc1ccc(N)cc1 + ClCl -> Cl + CC(C)(C)C(=C=O)C(Cl)c1ccc(N)cc1; broken H-C in CC(C)(C)C(=C=O)Cc1ccc(N)cc1 338, Cl-Cl in ClCl 242; formed H-Cl in Cl 431, C-Cl in CC(C)(C)C(=C=O)C(Cl)c1ccc(N)cc1 271; ΔH 580 - 702 = -122 kJ/mol

CC(C)(C)CC=C=O + F -> O=C=CCF + CC(C)C; broken C-C in CC(C)(C)CC=C=O 318, F-H in F 570; formed C-F in O=C=CCF 426, C-H in CC(C)C 405; ΔH 888 - 831 = 57 kJ/mol